Calculated vibrations (isolated molecules, harmonic)

C#CCO[C@@]1(NN)CCS[C@H]2CCCS[C@@H]2C[C@@H]1C, C14H24N2OS2:

Harmonic vibrations (cm^-1): 40, 51, 67, 73, 113, 124, 138, 143, 153, 191, 211, 220, 229, 249, 262, 270, 286, 300, 314, 321, 326, 353, 356, 371, 397, 403, 438, 467, 499, 525, 576, 596, 608, 635, 661, 672, 690, 703, 747, 774, 820, 823, 854, 858, 881, 900, 911, 932, 950, 955, 985, 999, 1032, 1044, 1050, 1061, 1068, 1090, 1108, 1109, 1114, 1136, 1141, 1163, 1184, 1191, 1209, 1218, 1225, 1242, 1260, 1290, 1299, 1306, 1316, 1322, 1322, 1333, 1348, 1373, 1380, 1386, 1388, 1391, 1394, 1405, 1416, 1465, 1471, 1474, 1485, 1493, 1496, 1502, 1502, 1506, 1514, 1692, 2172, 3017, 3020, 3022, 3032, 3036, 3038, 3040, 3042, 3053, 3056, 3062, 3080, 3084, 3091, 3097, 3101, 3105, 3107, 3108, 3151, 3462, 3479, 3571, 3581
Zero-point energy: 975 kJ/mol
Entropy at 298.15 K (vibrations below 60 cm^-1 counted as 60): 601.2 J/(mol K)
Rotational constants (GHz): 0.604, 0.187, 0.160

C#CCO[C@@]1(OC)CCc2occc21, C11H12O3:

Harmonic vibrations (cm^-1): 30, 79, 83, 97, 118, 149, 182, 225, 249, 255, 318, 340, 362, 408, 448, 506, 533, 610, 636, 639, 678, 686, 728, 737, 745, 836, 864, 911, 957, 967, 980, 994, 1037, 1053, 1070, 1088, 1095, 1125, 1156, 1169, 1187, 1192, 1231, 1247, 1268, 1279, 1302, 1346, 1391, 1406, 1474, 1477, 1482, 1502, 1509, 1515, 1526, 1531, 1670, 2186, 3025, 3028, 3056, 3067, 3073, 3098, 3104, 3139, 3152, 3261, 3291, 3464
Zero-point energy: 548 kJ/mol
Entropy at 298.15 K (vibrations below 60 cm^-1 counted as 60): 475.1 J/(mol K)
Rotational constants (GHz): 1.025, 0.520, 0.441

C#CCO[C@@H]1CC[C@@](SC)(S(N)(=O)=O)[C@@H](NO)[C@@H]1N, C10H19N3O4S2:

Harmonic vibrations (cm^-1): 22, 57, 71, 94, 112, 123, 146, 160, 178, 192, 201, 211, 212, 229, 242, 260, 276, 305, 309, 319, 323, 338, 340, 365, 381, 392, 449, 478, 484, 522, 530, 559, 587, 591, 609, 641, 670, 677, 710, 735, 768, 783, 853, 868, 875, 901, 916, 933, 947, 972, 985, 993, 1014, 1034, 1054, 1060, 1075, 1102, 1110, 1130, 1143, 1150, 1190, 1198, 1210, 1242, 1276, 1299, 1313, 1346, 1350, 1361, 1370, 1376, 1386, 1389, 1397, 1417, 1428, 1444, 1472, 1489, 1493, 1496, 1507, 1528, 1586, 1663, 2172, 3018, 3020, 3022, 3038, 3051, 3055, 3068, 3095, 3107, 3115, 3141, 3175, 3461, 3490, 3493, 3495, 3582, 3617, 3704
Zero-point energy: 813 kJ/mol
Entropy at 298.15 K (vibrations below 60 cm^-1 counted as 60): 600.7 J/(mol K)
Rotational constants (GHz): 0.533, 0.226, 0.203

C#CCO[C@@H]1CC[C@](SC)(S(N)(=O)=O)[C@@H](NO)[C@@H]1N, C10H19N3O4S2:

Harmonic vibrations (cm^-1): 24, 38, 66, 82, 90, 112, 125, 141, 163, 187, 195, 201, 209, 225, 239, 244, 256, 278, 295, 301, 304, 319, 339, 353, 378, 392, 429, 432, 480, 512, 529, 544, 553, 570, 598, 638, 643, 646, 682, 709, 731, 801, 839, 881, 905, 911, 922, 933, 946, 955, 986, 994, 1011, 1039, 1046, 1072, 1089, 1094, 1112, 1130, 1145, 1149, 1170, 1187, 1214, 1247, 1278, 1287, 1315, 1349, 1352, 1361, 1369, 1373, 1383, 1388, 1392, 1413, 1418, 1430, 1463, 1483, 1486, 1496, 1499, 1556, 1580, 1659, 2172, 3015, 3017, 3025, 3048, 3056, 3059, 3064, 3093, 3111, 3122, 3158, 3192, 3459, 3482, 3495, 3540, 3583, 3658, 3776
Zero-point energy: 810 kJ/mol
Entropy at 298.15 K (vibrations below 60 cm^-1 counted as 60): 614.7 J/(mol K)
Rotational constants (GHz): 0.561, 0.215, 0.207

C#CCO[C@@H]1CCC[C@H]1B(O)O, C8H13BO3:

Harmonic vibrations (cm^-1): 15, 40, 66, 91, 133, 154, 197, 263, 277, 308, 326, 406, 428, 484, 509, 536, 578, 584, 635, 641, 668, 678, 786, 860, 876, 922, 935, 949, 956, 989, 1017, 1036, 1039, 1048, 1078, 1126, 1136, 1151, 1200, 1240, 1261, 1288, 1310, 1327, 1335, 1347, 1360, 1391, 1405, 1414, 1430, 1484, 1486, 1496, 1511, 2168, 3017, 3019, 3026, 3033, 3046, 3059, 3089, 3099, 3104, 3123, 3460, 3853, 3891
Zero-point energy: 545 kJ/mol
Entropy at 298.15 K (vibrations below 60 cm^-1 counted as 60): 462.4 J/(mol K)
Rotational constants (GHz): 1.130, 0.858, 0.598

C#CCOCC(C)(C)c1c(CN)nnc2cnncc12, C14H17N5O:

Harmonic vibrations (cm^-1): 22, 30, 61, 73, 109, 117, 129, 140, 172, 183, 192, 219, 224, 251, 254, 274, 294, 306, 330, 366, 373, 398, 425, 445, 466, 479, 540, 556, 572, 582, 618, 636, 645, 684, 713, 738, 768, 841, 847, 883, 906, 914, 922, 931, 947, 956, 962, 979, 995, 1016, 1030, 1048, 1059, 1063, 1087, 1103, 1149, 1172, 1192, 1218, 1249, 1274, 1280, 1302, 1306, 1316, 1330, 1365, 1393, 1395, 1405, 1414, 1419, 1438, 1441, 1461, 1490, 1496, 1499, 1511, 1523, 1532, 1541, 1565, 1601, 1622, 1660, 2173, 2997, 3020, 3041, 3056, 3059, 3088, 3110, 3117, 3129, 3143, 3147, 3177, 3191, 3237, 3459, 3488, 3572
Zero-point energy: 787 kJ/mol
Entropy at 298.15 K (vibrations below 60 cm^-1 counted as 60): 583.0 J/(mol K)
Rotational constants (GHz): 0.616, 0.225, 0.192